**Bond lengths and angles (computed, gas phase, atoms numbered as in the SMILES, hydrogens last)**

**C/C(=C(/N)n1nnc(Br)n1)[Si](C)(C)C**

{"bond": "C1-C2", "length_angstrom": 1.511}
{"bond": "C2=C3", "length_angstrom": 1.342}
{"bond": "C3-N4", "length_angstrom": 1.397}
{"bond": "C3-N5", "length_angstrom": 1.432}
{"bond": "N5:N6", "length_angstrom": 1.325}
{"bond": "N6:N7", "length_angstrom": 1.310}
{"bond": "N7:C8", "length_angstrom": 1.348}
{"bond": "C8-Br9", "length_angstrom": 1.847}
{"bond": "C8:N10", "length_angstrom": 1.322}
{"bond": "C2-Si11", "length_angstrom": 1.882}
{"bond": "Si11-C12", "length_angstrom": 1.865}
{"bond": "Si11-C13", "length_angstrom": 1.866}
{"bond": "Si11-C14", "length_angstrom": 1.878}
{"bond": "N10:N5", "length_angstrom": 1.333}
{"bond": "C1-H15", "length_angstrom": 1.089}
{"bond": "C1-H16", "length_angstrom": 1.087}
{"bond": "C1-H17", "length_angstrom": 1.091}
{"bond": "N4-H18", "length_angstrom": 1.009}
{"bond": "N4-H19", "length_angstrom": 1.007}
{"bond": "C12-H20", "length_angstrom": 1.091}
{"bond": "C12-H21", "length_angstrom": 1.091}
{"bond": "C12-H22", "length_angstrom": 1.091}
{"bond": "C13-H23", "length_angstrom": 1.091}
{"bond": "C13-H24", "length_angstrom": 1.090}
{"bond": "C13-H25", "length_angstrom": 1.091}
{"bond": "C14-H26", "length_angstrom": 1.091}
{"bond": "C14-H27", "length_angstrom": 1.092}
{"bond": "C14-H28", "length_angstrom": 1.091}

{"angle": "C1-C2-C3", "value_degrees": 122.5}
{"angle": "C1-C2-Si11", "value_degrees": 118.1}
{"angle": "C3-C2-Si11", "value_degrees": 119.3}
{"angle": "C2-C3-N4", "value_degrees": 127.1}
{"angle": "C2-C3-N5", "value_degrees": 122.4}
{"angle": "N4-C3-N5", "value_degrees": 110.4}
{"angle": "C3-N5-N6", "value_degrees": 124.0}
{"angle": "C3-N5-N10", "value_degrees": 122.3}
{"angle": "N6-N5-N10", "value_degrees": 113.7}
{"angle": "N5-N6-N7", "value_degrees": 106.5}
{"angle": "N6-N7-C8", "value_degrees": 105.4}
{"angle": "N7-C8-Br9", "value_degrees": 123.3}
{"angle": "N7-C8-N10", "value_degrees": 113.6}
{"angle": "Br9-C8-N10", "value_degrees": 123.2}

**C/C(=C(\N)n1nnc(Br)n1)[Si](C)(C)C**

{"bond": "C1-C2", "length_angstrom": 1.514}
{"bond": "C2=C3", "length_angstrom": 1.341}
{"bond": "C3-N4", "length_angstrom": 1.392}
{"bond": "C3-N5", "length_angstrom": 1.426}
{"bond": "N5:N6", "length_angstrom": 1.322}
{"bond": "N6:N7", "length_angstrom": 1.311}
{"bond": "N7:C8", "length_angstrom": 1.347}
{"bond": "C8-Br9", "length_angstrom": 1.848}
{"bond": "C8:N10", "length_angstrom": 1.323}
{"bond": "C2-Si11", "length_angstrom": 1.879}
{"bond": "Si11-C12", "length_angstrom": 1.874}
{"bond": "Si11-C13", "length_angstrom": 1.864}
{"bond": "Si11-C14", "length_angstrom": 1.871}
{"bond": "N10:N5", "length_angstrom": 1.331}
{"bond": "C1-H15", "length_angstrom": 1.094}
{"bond": "C1-H16", "length_angstrom": 1.091}
{"bond": "C1-H17", "length_angstrom": 1.088}
{"bond": "N4-H18", "length_angstrom": 1.009}
{"bond": "N4-H19", "length_angstrom": 1.007}
{"bond": "C12-H20", "length_angstrom": 1.090}
{"bond": "C12-H21", "length_angstrom": 1.091}
{"bond": "C12-H22", "length_angstrom": 1.091}
{"bond": "C13-H23", "length_angstrom": 1.089}
{"bond": "C13-H24", "length_angstrom": 1.091}
{"bond": "C13-H25", "length_angstrom": 1.091}
{"bond": "C14-H26", "length_angstrom": 1.092}
{"bond": "C14-H27", "length_angstrom": 1.092}
{"bond": "C14-H28", "length_angstrom": 1.088}

{"angle": "C1-C2-C3", "value_degrees": 115.8}
{"angle": "C1-C2-Si11", "value_degrees": 117.9}
{"angle": "C3-C2-Si11", "value_degrees": 126.0}
{"angle": "C2-C3-N4", "value_degrees": 127.3}
{"angle": "C2-C3-N5", "value_degrees": 121.3}
{"angle": "N4-C3-N5", "value_degrees": 111.2}
{"angle": "C3-N5-N6", "value_degrees": 123.2}
{"angle": "C3-N5-N10", "value_degrees": 122.9}
{"angle": "N6-N5-N10", "value_degrees": 113.9}
{"angle": "N5-N6-N7", "value_degrees": 106.5}
{"angle": "N6-N7-C8", "value_degrees": 105.3}
{"angle": "N7-C8-Br9", "value_degrees": 123.3}
{"angle": "N7-C8-N10", "value_degrees": 113.6}
{"angle": "Br9-C8-N10", "value_degrees": 123.1}

**C=Cn1nccc1C[C@@]1(N)CCNC1**

{"bond": "C1=C2", "length_angstrom": 1.330}
{"bond": "C2-N3", "length_angstrom": 1.406}
{"bond": "N3:N4", "length_angstrom": 1.352}
{"bond": "N4:C5", "length_angstrom": 1.324}
{"bond": "C5:C6", "length_angstrom": 1.408}
{"bond": "C6:C7", "length_angstrom": 1.378}
{"bond": "C7-C8", "length_angstrom": 1.493}
{"bond": "C8-C9", "length_angstrom": 1.530}
{"bond": "C9-N10", "length_angstrom": 1.464}
{"bond": "C9-C11", "length_angstrom": 1.547}
{"bond": "C11-C12", "length_angstrom": 1.537}
{"bond": "C12-N13", "length_angstrom": 1.464}
{"bond": "N13-C14", "length_angstrom": 1.458}
{"bond": "C7:N3", "length_angstrom": 1.368}
{"bond": "C14-C9", "length_angstrom": 1.536}
{"bond": "C1-H15", "length_angstrom": 1.078}
{"bond": "C1-H16", "length_angstrom": 1.078}
{"bond": "C2-H17", "length_angstrom": 1.078}
{"bond": "C5-H18", "length_angstrom": 1.077}
{"bond": "C6-H19", "length_angstrom": 1.076}
{"bond": "C8-H20", "length_angstrom": 1.091}
{"bond": "C8-H21", "length_angstrom": 1.090}
{"bond": "N10-H22", "length_angstrom": 1.014}
{"bond": "N10-H23", "length_angstrom": 1.015}
{"bond": "C11-H24", "length_angstrom": 1.089}
{"bond": "C11-H25", "length_angstrom": 1.088}
{"bond": "C12-H26", "length_angstrom": 1.097}
{"bond": "C12-H27", "length_angstrom": 1.088}
{"bond": "N13-H28", "length_angstrom": 1.010}
{"bond": "C14-H29", "length_angstrom": 1.102}
{"bond": "C14-H30", "length_angstrom": 1.089}

{"angle": "C1-C2-N3", "value_degrees": 123.5}
{"angle": "C2-N3-N4", "value_degrees": 120.2}
{"angle": "C2-N3-C7", "value_degrees": 127.4}
{"angle": "N4-N3-C7", "value_degrees": 112.4}
{"angle": "N3-N4-C5", "value_degrees": 104.8}
{"angle": "N4-C5-C6", "value_degrees": 111.9}
{"angle": "C5-C6-C7", "value_degrees": 105.0}
{"angle": "C6-C7-C8", "value_degrees": 129.6}
{"angle": "C6-C7-N3", "value_degrees": 106.0}
{"angle": "C8-C7-N3", "value_degrees": 124.4}
{"angle": "C7-C8-C9", "value_degrees": 114.1}
{"angle": "C8-C9-N10", "value_degrees": 108.9}
{"angle": "C8-C9-C11", "value_degrees": 111.8}
{"angle": "C8-C9-C14", "value_degrees": 113.2}